Bonds broken and formed (calculated, isolated molecules, 298.15 K, bond dissociation enthalpies in kJ/mol, ±2 kJ/mol):

CC(=O)COCC=O + chlorine (ClCl) → O=CCOCC(=O)CCl + hydrogen chloride (Cl); broken C-H in CC(=O)COCC=O 400.4, Cl-Cl in chlorine (ClCl) 242.0; formed C-Cl in O=CCOCC(=O)CCl 312.9, H-Cl in hydrogen chloride (Cl) 431.1; ΔH 642.4 - 744.0 = -101.6 kJ/mol